Calculated positions (Å) and forces (eV/Å, ±0.009), one bond to hydrogen stretched or pressed. Atoms in the order of the SMILES, hydrogens last

molecule	bond	relaxed length (Å)	length (Å)	force on H, away from its neighbour (eV/Å)	energy above the relaxed shape (eV)
COC/C=C/C=C/C=C/NC(C)=O	C5–H20	1.087	1.000	3.776	0.150
CS[C@H]1C[C@@H]1Cl	C4–H12	1.081	0.994	3.851	0.151
COC(=O)C(=O)C(=O)OC	C1–H12	1.083	0.996	3.865	0.154
O[C@H](Br)[C@H](O)Cc1ccccc1	C6–H17	1.089	1.198	-2.605	0.156
C=C[C@H]1CCC(=O)N1	N8–H17	1.006	1.208	-5.027	0.624
N#Cc1ccc([C@H]2CC[C@H]2OC(F)(F)F)cc1	C9–H23	1.086	1.412	-4.528	0.997
C=CCC(=O)OC(=O)COC(F)(F)F	C1–H15	1.081	0.951	6.659	0.380
NC(=O)C[SiH2]CO	C4–H10	1.090	1.004	3.696	0.147

COC/C=C/C=C/C=C/NC(C)=O:

atom x y z Fx Fy Fz
C1 -3.079 2.838 3.438 0.001 -0.013 0.013
O2 -2.127 2.630 4.458 -0.021 0.013 -0.010
C3 -0.807 2.540 3.949 0.027 0.001 0.018
C4 -0.573 1.286 3.170 -0.011 -0.110 0.011
C5 -0.183 1.266 1.887 -0.509 -3.105 1.732
C6 0.055 0.058 1.128 -0.019 -0.066 0.056
C7 0.450 0.057 -0.161 -0.012 -0.023 0.019
C8 0.685 -1.138 -0.933 0.010 0.029 -0.009
C9 1.079 -1.100 -2.216 -0.007 -0.028 -0.004
N10 1.314 -2.231 -2.988 -0.002 0.058 0.020
C11 1.715 -2.159 -4.300 0.019 0.003 -0.027
C12 1.881 -3.487 -4.991 -0.006 0.000 -0.007
O13 1.900 -1.099 -4.862 -0.007 -0.010 0.005
H14 -2.865 3.760 2.887 0.001 0.002 0.002
H15 -3.102 2.007 2.730 -0.004 0.001 -0.003
H16 -4.048 2.927 3.921 0.010 0.000 -0.005
H17 -0.582 3.414 3.326 -0.001 0.006 -0.001
H18 -0.162 2.570 4.827 -0.008 0.001 -0.022
H19 -0.743 0.352 3.695 -0.006 0.005 0.025
H20 -0.041 2.134 1.411 0.539 3.276 -1.799
H21 -0.099 -0.887 1.638 0.002 -0.016 -0.014
H22 0.605 1.006 -0.664 0.003 0.016 -0.018
H23 0.532 -2.093 -0.441 -0.001 -0.015 0.007
H24 1.244 -0.176 -2.751 0.006 0.009 -0.008
H25 1.186 -3.136 -2.572 -0.008 -0.028 0.014
H26 1.028 -3.645 -5.648 -0.002 0.001 -0.001
H27 1.950 -4.322 -4.296 0.001 -0.008 0.006
H28 2.775 -3.449 -5.606 0.004 0.004 0.000

CS[C@H]1C[C@@H]1Cl:

atom x y z Fx Fy Fz
C1 -1.020 -1.651 1.095 -0.005 0.022 -0.004
S2 -1.243 -0.834 -0.495 -0.015 -0.003 -0.004
C3 0.337 -0.054 -0.642 0.034 -0.009 0.014
C4 0.388 1.271 -1.362 3.208 -1.419 1.188
C5 0.594 1.214 0.115 0.043 -0.032 -0.022
Cl6 2.204 1.494 0.748 0.000 -0.004 0.017
H7 -0.222 -2.387 1.042 0.020 -0.013 0.000
H8 -0.802 -0.922 1.872 0.003 0.002 0.002
H9 -1.954 -2.156 1.327 -0.008 -0.004 0.004
H10 1.187 -0.709 -0.776 0.008 -0.001 0.009
H11 1.254 1.461 -1.977 0.048 -0.032 0.038
H12 -0.470 1.654 -1.686 -3.327 1.487 -1.246
H13 -0.178 1.587 0.768 -0.008 0.007 0.005

COC(=O)C(=O)C(=O)OC:

atom x y z Fx Fy Fz
C1 -1.830 -0.858 2.905 1.718 3.038 -1.156
O2 -1.084 -1.269 1.747 0.018 0.034 -0.025
C3 -0.406 -0.294 1.166 0.028 -0.007 -0.028
O4 -0.361 0.856 1.515 -0.002 0.003 0.002
C5 0.428 -0.786 -0.014 -0.013 0.008 0.010
O6 1.023 -1.828 -0.011 0.003 -0.008 -0.003
C7 0.433 0.175 -1.199 0.031 0.001 -0.017
O8 -0.586 0.674 -1.595 -0.013 0.004 0.003
O9 1.638 0.316 -1.728 -0.012 0.001 0.013
C10 1.680 1.177 -2.878 -0.018 0.011 0.006
H11 -1.152 -0.469 3.660 0.009 0.054 -0.024
H12 -2.292 -1.679 3.229 -1.786 -3.195 1.242
H13 -2.546 -0.090 2.632 0.026 0.069 -0.018
H14 1.335 2.171 -2.607 0.001 -0.005 -0.005
H15 1.047 0.777 -3.665 0.003 -0.007 -0.001
H16 2.717 1.197 -3.185 0.010 -0.003 -0.001

O[C@H](Br)[C@H](O)Cc1ccccc1:

atom x y z Fx Fy Fz
O1 1.406 2.429 0.779 -0.005 -0.007 0.008
C2 1.680 1.331 0.011 0.007 0.016 0.008
Br3 3.541 1.424 -0.724 -0.013 -0.006 0.000
C4 0.746 1.208 -1.185 -0.086 -0.002 -0.130
O5 0.761 2.429 -1.905 0.014 0.008 0.007
C6 -0.696 0.974 -0.745 -1.298 -0.040 -1.902
C7 -0.856 -0.321 0.002 -0.038 -0.024 -0.115
C8 -0.883 -0.347 1.396 -0.003 0.031 0.012
C9 -0.984 -1.553 2.082 0.004 0.000 -0.021
C10 -1.058 -2.750 1.380 -0.004 -0.020 0.040
C11 -1.034 -2.737 -0.010 0.018 0.036 -0.044
C12 -0.933 -1.529 -0.692 -0.001 -0.039 0.030
H13 1.194 3.147 0.168 -0.001 -0.001 -0.002
H14 1.699 0.447 0.638 0.001 -0.001 0.003
H15 1.080 0.377 -1.810 0.002 0.002 0.015
H16 1.640 2.525 -2.290 0.002 0.001 0.008
H17 -1.369 0.975 -1.736 1.465 0.023 2.154
H18 -1.014 1.814 -0.128 -0.051 -0.002 -0.081
H19 -0.822 0.585 1.944 -0.001 -0.004 0.000
H20 -1.006 -1.556 3.163 0.000 0.003 0.004
H21 -1.136 -3.688 1.912 -0.004 0.010 -0.002
H22 -1.096 -3.664 -0.563 -0.004 0.005 0.005
H23 -0.922 -1.523 -1.775 -0.004 0.009 0.003

C=C[C@H]1CCC(=O)N1:

atom x y z Fx Fy Fz
C1 2.624 0.960 0.486 -0.001 -0.018 0.020
C2 1.500 0.790 -0.207 -0.017 0.013 -0.017
C3 0.373 -0.082 0.237 0.168 -0.011 0.057
C4 -0.960 0.671 0.392 -0.035 0.014 -0.019
C5 -2.021 -0.387 0.096 0.065 0.011 0.006
C6 -1.313 -1.367 -0.828 0.112 -0.215 -0.110
O7 -1.816 -2.250 -1.487 -0.058 -0.007 -0.001
N8 0.021 -1.075 -0.763 3.134 -2.886 -1.902
H9 2.783 0.442 1.423 0.001 0.010 -0.001
H10 3.407 1.619 0.141 0.003 -0.004 -0.004
H11 1.351 1.307 -1.150 0.000 -0.006 -0.003
H12 0.646 -0.561 1.184 0.007 -0.002 0.010
H13 -1.049 1.129 1.374 0.012 -0.015 -0.018
H14 -1.002 1.460 -0.359 0.004 0.000 0.009
H15 -2.923 -0.006 -0.373 -0.006 0.004 -0.016
H16 -2.312 -0.936 0.992 0.008 -0.012 -0.007
H17 0.826 -1.840 -1.238 -3.395 3.125 1.996

N#Cc1ccc([C@H]2CC[C@H]2OC(F)(F)F)cc1:

atom x y z Fx Fy Fz
N1 -0.403 -3.570 4.400 0.018 0.064 -0.082
C2 -0.189 -2.899 3.480 -0.024 -0.068 0.085
C3 0.079 -2.073 2.338 0.005 0.003 0.014
C4 -0.414 -2.434 1.086 0.011 0.026 -0.026
C5 -0.144 -1.639 -0.019 0.014 0.009 0.035
C6 0.617 -0.474 0.103 -0.013 -0.021 -0.004
C7 0.913 0.434 -1.057 -0.110 -0.090 -0.030
C8 0.715 -0.168 -2.472 0.026 0.034 -0.221
C9 -0.699 0.457 -2.522 -1.032 1.602 -3.203
C10 -0.245 1.409 -1.423 -0.125 0.235 -0.136
O11 -1.240 1.685 -0.438 0.025 -0.034 -0.035
C12 -1.054 2.812 0.259 -0.040 0.018 -0.014
F13 -1.964 2.875 1.210 0.008 -0.009 -0.002
F14 0.160 2.869 0.827 0.022 0.004 0.006
F15 -1.164 3.908 -0.501 0.005 -0.008 0.001
C16 1.103 -0.129 1.366 0.013 0.021 -0.008
C17 0.843 -0.913 2.478 -0.005 -0.004 -0.008
H18 -1.002 -3.334 0.981 -0.007 -0.014 0.000
H19 -0.527 -1.944 -0.981 -0.011 -0.006 -0.018
H20 1.866 0.930 -0.882 -0.011 0.024 -0.027
H21 1.388 0.292 -3.191 0.008 -0.007 0.021
H22 0.790 -1.248 -2.561 -0.030 0.009 -0.014
H23 -1.150 1.027 -3.732 1.378 -1.857 3.894
H24 -1.453 -0.223 -2.133 -0.133 0.099 -0.259
H25 0.146 2.344 -1.822 0.010 -0.018 0.023
H26 1.695 0.770 1.477 -0.003 -0.008 0.001
H27 1.228 -0.638 3.448 0.000 -0.003 0.004

C=CCC(=O)OC(=O)COC(F)(F)F:

atom x y z Fx Fy Fz
C1 1.656 1.063 -0.996 -2.330 5.985 -0.150
C2 0.552 1.356 -1.678 -0.053 0.181 0.005
C3 -0.231 0.347 -2.469 0.019 0.013 0.018
C4 -1.629 0.158 -1.939 -0.039 -0.012 -0.020
O5 -2.635 0.181 -2.570 0.033 0.004 0.014
O6 -1.739 0.054 -0.538 0.003 0.003 0.017
C7 -0.907 -0.766 0.153 0.025 -0.038 -0.037
O8 -0.238 -1.633 -0.321 -0.019 0.040 0.023
C9 -1.024 -0.423 1.621 0.004 -0.009 -0.005
O10 -0.314 -1.349 2.422 -0.026 -0.004 -0.008
C11 0.908 -0.954 2.812 0.010 0.024 0.029
F12 0.852 0.092 3.646 0.003 -0.012 -0.021
F13 1.485 -1.956 3.439 0.002 0.005 -0.009
F14 1.680 -0.579 1.788 0.003 -0.002 0.002
H15 2.002 0.177 -0.971 2.427 -6.199 0.168
H16 2.192 1.825 -0.448 -0.058 0.071 -0.020
H17 0.173 2.372 -1.683 -0.009 -0.028 -0.018
H18 0.270 -0.619 -2.449 -0.001 -0.018 -0.002
H19 -0.351 0.658 -3.505 0.005 -0.002 0.003
H20 -2.070 -0.479 1.910 0.000 0.003 0.007
H21 -0.681 0.600 1.774 0.002 -0.005 0.005

NC(=O)C[SiH2]CO:

atom x y z Fx Fy Fz
N1 1.722 1.705 -0.724 0.013 -0.022 0.004
C2 0.579 0.991 -0.850 0.014 0.057 0.062
O3 -0.509 1.546 -0.949 0.039 -0.047 -0.009
C4 0.713 -0.502 -0.818 2.072 1.318 2.492
Si5 0.072 -1.221 0.809 0.008 0.026 0.049
C6 -1.628 -0.481 1.145 0.007 0.005 0.002
O7 -2.376 -0.382 -0.066 0.002 -0.024 0.023
H8 2.617 1.263 -0.660 -0.008 0.000 -0.005
H9 1.660 2.706 -0.710 -0.004 0.030 0.000
H10 0.123 -0.874 -1.540 -2.174 -1.379 -2.652
H11 1.735 -0.833 -1.002 0.020 0.025 0.060
H12 1.027 -0.905 1.895 0.003 -0.007 0.011
H13 0.010 -2.687 0.644 0.004 0.002 -0.011
H14 -1.538 0.493 1.637 -0.006 -0.008 -0.008
H15 -2.193 -1.123 1.822 0.001 0.002 0.003
H16 -1.964 0.336 -0.568 0.011 0.022 -0.020